# Effects of one substituent (computed, isolated molecules, 298.15 K, machine-learned potential, ±0.5 kcal/mol)

## Bond dissociation enthalpy

substituent: molecule; product; bond dissociation enthalpy (kcal/mol)
acetamido: COCOC(=O)C(N)NC(C)=O; [CH2]OC + CC(=O)NC(N)C([O])=O; 89.6
phenyl: COCOC(=O)C(N)c1ccccc1; [CH2]OC + NC(C([O])=O)c1ccccc1; 90.0
methoxy: COCOC(=O)C(N)OC; [CH2]OC + COC(N)C([O])=O; 90.1
acetoxy: COCOC(=O)C(N)OC(C)=O; [CH2]OC + CC(=O)OC(N)C([O])=O; 90.9
carbamoyl: COCOC(=O)C(N)C(N)=O; [CH2]OC + NC(=O)C(N)C([O])=O; 91.7
trifluoromethyl: COCOC(=O)C(N)C(F)(F)F; [CH2]OC + NC(C([O])=O)C(F)(F)F; 91.8
fluoro: COCOC(=O)C(N)F; [CH2]OC + NC(F)C([O])=O; 92.3
carboxy: COCOC(=O)C(N)C(=O)O; [CH2]OC + NC(C([O])=O)C(=O)O; 92.3
chloro: COCOC(=O)C(N)Cl; [CH2]OC + NC(Cl)C([O])=O; 92.9
bromo: COCOC(=O)C(N)Br; [CH2]OC + NC(Br)C([O])=O; 93.1
methylsulfonyl: COCOC(=O)C(N)S(C)(=O)=O; [CH2]OC + CS(=O)(=O)C(N)C([O])=O; 93.5
nitro: COCOC(=O)C(N)[N+](=O)[O-]; [CH2]OC + NC(C([O])=O)[N+](=O)[O-]; 94.4

## Deprotonation enthalpy

substituent: molecule; product; deprotonation enthalpy (kcal/mol)
cyano: C#CN1CC(C#N)CC1=O; C#CN1CC(C#N)[CH-]C1=O; 351.5
fluoro: C#CN1CC(F)CC1=O; C#CN1CC(F)[CH-]C1=O; 351.7
carboxy: C#CN1CC(C(=O)O)CC1=O; C#CN1CC(C(=O)O)[CH-]C1=O; 351.9
acetoxy: C#CN1CC(OC(C)=O)CC1=O; C#CN1CC(OC(C)=O)[CH-]C1=O; 353.0
carbamoyl: C#CN1CC(C(N)=O)CC1=O; C#CN1CC(C(N)=O)[CH-]C1=O; 353.5
hydroxy: C#CN1CC(O)CC1=O; C#CN1CC(O)[CH-]C1=O; 353.9
trifluoromethyl: C#CN1CC(C(F)(F)F)CC1=O; C#CN1CC(C(F)(F)F)[CH-]C1=O; 354.3
mercapto: C#CN1CC(S)CC1=O; C#CN1CC(S)[CH-]C1=O; 354.3
methylthio: C#CN1CC(SC)CC1=O; C#CN1CC(SC)[CH-]C1=O; 354.3
methoxy: C#CN1CC(OC)CC1=O; C#CN1CC(OC)[CH-]C1=O; 356.3
methoxycarbonyl: C#CN1CC(C(=O)OC)CC1=O; C#CN1CC(C(=O)OC)[CH-]C1=O; 359.1
hydroxymethyl: C#CN1CC(CO)CC1=O; C#CN1CC(CO)[CH-]C1=O; 360.0
dimethylamino: C#CN1CC(N(C)C)CC1=O; C#CN1CC(N(C)C)[CH-]C1=O; 360.3
amino: C#CN1CC(N)CC1=O; C#CN1CC(N)[CH-]C1=O; 360.3
ethynyl: C#CC1CC(=O)N(C#C)C1; C#CC1[CH-]C(=O)N(C#C)C1; 360.4
vinyl: C#CN1CC(C=C)CC1=O; C#CN1CC(C=C)[CH-]C1=O; 361.8
tert-butyl: C#CN1CC(C(C)(C)C)CC1=O; C#CN1CC(C(C)(C)C)[CH-]C1=O; 362.3
cyclopropyl: C#CN1CC(C2CC2)CC1=O; C#CN1CC(C2CC2)[CH-]C1=O; 362.9
isopropyl: C#CN1CC(C(C)C)CC1=O; C#CN1CC(C(C)C)[CH-]C1=O; 364.0
methyl: C#CN1CC(C)CC1=O; C#CN1CC(C)[CH-]C1=O; 364.6

## Loss of hydrogen from the alcohol

substituent: molecule; product; reaction enthalpy (kcal/mol)
H: CC(=O)CCCO; CC(=O)CCC=O + [H][H]; 16.5
4-pyridyl: CC(=O)CC(CO)c1ccncc1; CC(=O)CC(C=O)c1ccncc1 + [H][H]; 17.0
4-cyanophenyl: CC(=O)CC(CO)c1ccc(C#N)cc1; CC(=O)CC(C=O)c1ccc(C#N)cc1 + [H][H]; 17.2
acetamido: CC(=O)CC(CO)NC(C)=O; CC(=O)CC(C=O)NC(C)=O + [H][H]; 17.5
2-oxopropyl: CC(=O)CC(CO)CC(C)=O; CC(=O)CC(C=O)CC(C)=O + [H][H]; 17.9
methoxycarbonyl: COC(=O)C(CO)CC(C)=O; COC(=O)C(C=O)CC(C)=O + [H][H]; 19.3
methoxy: COC(CO)CC(C)=O; COC(C=O)CC(C)=O + [H][H]; 19.6
nitro: CC(=O)CC(CO)[N+](=O)[O-]; CC(=O)CC(C=O)[N+](=O)[O-] + [H][H]; 21.1